Conformers, computed (gas phase, atoms numbered as in the SMILES, hydrogens last, machine-learned potential, ±0.1 kcal/mol):

O=C(O)C[N@@]1C[C@H]1O

conformer  shape                                                                                                      ΔE (kcal/mol)
1          O1-C2-O3-H9 1°; O1-C2-C4-N5 38°; C2-C4-N5-C6 -144°; C6-C7-O8-H15 143°; hydrogen bond O8-H···O1 2.11 Å      0.00
2          O1-C2-O3-H9 2°; O1-C2-C4-N5 -136°; C2-C4-N5-C6 -156°; C6-C7-O8-H15 147°                                    1.83
3          O1-C2-O3-H9 -179°; O1-C2-C4-N5 164°; C2-C4-N5-C6 -172°; C6-C7-O8-H15 162°; hydrogen bond O3-H···N5 1.94 Å  2.01
4          O1-C2-O3-H9 178°; O1-C2-C4-N5 -166°; C2-C4-N5-C6 110°; C6-C7-O8-H15 -89°; hydrogen bond O3-H···N5 1.94 Å   3.48

CS[C@@H]1CC[C@@H]2CSCO[C@@]21N(C)c1cnn[nH]1

conformer  shape                                                                                                                                                     ΔE (kcal/mol)
1          C1-S2-C3-C4 -149°; O10-C11-N12-C13 163°; C11-N12-C14-C15 -158°; C5 on C6 axial; N12 on C11 axial; C3 on C11 equatorial; hydrogen bond N18-H···O10 2.13 Å  0.00
2          C1-S2-C3-C4 -61°; O10-C11-N12-C13 166°; C11-N12-C14-C15 -148°; C5 on C6 axial; N12 on C11 axial; C3 on C11 equatorial; hydrogen bond N18-H···O10 2.12 Å   2.22
3          C1-S2-C3-C4 39°; O10-C11-N12-C13 157°; C11-N12-C14-C15 141°; C5 on C6 axial; N12 on C11 axial; C3 on C11 equatorial                                       2.65
4          C1-S2-C3-C4 53°; O10-C11-N12-C13 -48°; C11-N12-C14-C15 75°; C5 on C6 axial; N12 on C11 axial; C3 on C11 equatorial                                        3.10
5          C1-S2-C3-C4 -138°; O10-C11-N12-C13 -35°; C11-N12-C14-C15 6°; C5 on C6 axial; N12 on C11 axial; C3 on C11 equatorial                                       4.71

CS[C@@H]1CC[C@@H]2CSCO[C@]21N(C)c1cnn[nH]1

conformer  shape                                                                                                                                                          ΔE (kcal/mol)
1          C1-S2-C3-C4 -167°; O10-C11-N12-C13 44°; C11-N12-C14-C15 107°; C5 on C6 equatorial; N12 on C11 axial; C3 on C11 equatorial                                      0.00
2          C1-S2-C3-C4 -153°; O10-C11-N12-C13 -160°; C11-N12-C14-C15 153°; C5 on C6 equatorial; N12 on C11 axial; C3 on C11 equatorial; hydrogen bond N18-H···O10 2.10 Å  0.01
3          C1-S2-C3-C4 -66°; O10-C11-N12-C13 -163°; C11-N12-C14-C15 156°; C5 on C6 equatorial; N12 on C11 axial; C3 on C11 equatorial; hydrogen bond N18-H···O10 2.11 Å   0.52
4          C1-S2-C3-C4 -63°; O10-C11-N12-C13 45°; C11-N12-C14-C15 110°; C5 on C6 equatorial; N12 on C11 axial; C3 on C11 equatorial                                       0.65
5          C1-S2-C3-C4 -164°; O10-C11-N12-C13 46°; C11-N12-C14-C15 -80°; C5 on C6 equatorial; N12 on C11 axial; C3 on C11 equatorial                                      1.81

CS[C@@H]1CC[C@H]2CSCO[C@@]21N(C)c1cnn[nH]1

conformer  shape                                                                                                                                                          ΔE (kcal/mol)
1          C1-S2-C3-C4 -167°; O10-C11-N12-C13 152°; C11-N12-C14-C15 -149°; C5 on C6 equatorial; N12 on C11 axial; C3 on C11 equatorial; hydrogen bond N18-H···O10 2.12 Å  0.00
2          C1-S2-C3-C4 61°; O10-C11-N12-C13 159°; C11-N12-C14-C15 -154°; C5 on C6 equatorial; N12 on C11 axial; C3 on C11 equatorial; hydrogen bond N18-H···O10 2.12 Å    1.48
3          C1-S2-C3-C4 -161°; O10-C11-N12-C13 -47°; C11-N12-C14-C15 122°                                                                                                  2.76
4          C1-S2-C3-C4 -166°; O10-C11-N12-C13 -52°; C11-N12-C14-C15 79°; C5 on C6 equatorial; N12 on C11 axial; C3 on C11 equatorial                                      3.96
5          C1-S2-C3-C4 -161°; O10-C11-N12-C13 71°; C11-N12-C14-C15 49°                                                                                                    4.00

N#Cc1cccc(NC(=O)CN)c1

conformer  shape                                                                                                         ΔE (kcal/mol)
1          C6-C7-N8-C9 -3°; C7-N8-C9-O10 0°; N8-C9-C11-N12 -14°; C9-C11-N12-H20 -92°; hydrogen bond N8-H···N12 2.08 Å    0.00
2          C6-C7-N8-C9 -177°; C7-N8-C9-O10 0°; N8-C9-C11-N12 14°; C9-C11-N12-H20 -150°; hydrogen bond N8-H···N12 2.09 Å  0.31
3          C6-C7-N8-C9 0°; C7-N8-C9-O10 0°; N8-C9-C11-N12 180°; C9-C11-N12-H20 58°                                       3.14
4          C6-C7-N8-C9 180°; C7-N8-C9-O10 0°; N8-C9-C11-N12 180°; C9-C11-N12-H20 57°                                     3.39
5          C6-C7-N8-C9 1°; C7-N8-C9-O10 -1°; N8-C9-C11-N12 0°; C9-C11-N12-H20 65°                                        4.21

CN(C)[C@@]1(Cl)CC[C@H](O)c2c(P(C)C)cc([N+](=O)[O-])cc21

conformer  shape                                                                             ΔE (kcal/mol)
1          C1-N2-C4-Cl5 -67°; C7-C8-O9-H33 167°; C10-C11-P12-C13 -169°; C15-C16-N17-O18 -3°  0.00
2          C1-N2-C4-Cl5 65°; C7-C8-O9-H33 157°; C10-C11-P12-C13 123°; C15-C16-N17-O18 -3°    0.54